## Tautomers (calculated, gas phase, 298.15 K, ±0.03 eV)

tautomer A: tautomer B; ΔH (A to B) (eV); ΔG (A to B) (eV)
CC(O)=Nc1ccc(-c2ccccc2)s1: CC(=O)Nc1ccc(-c2ccccc2)s1; -0.423; -0.452
C=C(O)Nc1ccc(-c2ccccc2)s1: CC(=O)Nc1ccc(-c2ccccc2)s1; -1.066; -1.084
CC(=O)N=C1CC=C(c2ccccc2)S1: CC(=O)Nc1ccc(-c2ccccc2)s1; -0.562; -0.586
C=C(O)N=C1CC=C(c2ccccc2)S1: CC(=O)Nc1ccc(-c2ccccc2)s1; -1.341; -1.373